**Computed bond dissociation enthalpies of CP(C)C=COCc1ccc(F)cc1 (isolated molecules, 298.15 K, from a machine-learned potential, ±0.6 kcal/mol)**

| bond | radicals formed | bond dissociation enthalpy (kcal/mol) |
| --- | --- | --- |
| C-O | CP(C)C=C[O] + [CH2]c1ccc(F)cc1 | 48.3 |
| C-P | [CH3] (methyl radical) + C[P]C=COCc1ccc(F)cc1 | 70.7 |
| C-H | CP(C)C=CO[CH]c1ccc(F)cc1 + [H] (hydrogen atom) | 86.0 |
| C-P | C[P]C + [CH]=COCc1ccc(F)cc1 | 87.6 |
| C-H | [CH2]P(C)C=COCc1ccc(F)cc1 + [H] (hydrogen atom) | 97.6 |
| C-O | [CH]=CP(C)C + [O]Cc1ccc(F)cc1 | 101.3 |
| C-H | CP(C)[C]=COCc1ccc(F)cc1 + [H] (hydrogen atom) | 101.5 |
| C-C | [CH2]OC=CP(C)C + Fc1cc[c]cc1 | 101.9 |
| C-H | CP(C)C=[C]OCc1ccc(F)cc1 + [H] (hydrogen atom) | 107.7 |
| C-H | CP(C)C=COCc1[c]cc(F)cc1 + [H] (hydrogen atom) | 112.9 |
| C-H | CP(C)C=COCc1c[c]c(F)cc1 + [H] (hydrogen atom) | 115.1 |
| C-F | CP(C)C=COCc1cc[c]cc1 + [F] (fluorine atom) | 126.5 |